Calculated electron affinities of radicals (isolated molecules, 298.15 K, machine-learned potential, ±2 kJ/mol)

radical                      anion                        electron affinity (kJ/mol)
C=CCNC(=O)O[CH]C(=O)OC       C=CCNC(=O)O[CH-]C(=O)OC      161
NC1C[C](Cl)C(=O)O1           NC1C[C-](Cl)C(=O)O1          195
[CH2]C(=O)CC(=O)CC(=O)CCO    [CH2-]C(=O)CC(=O)CC(=O)CCO   266
CSc1ccc([O])nc1              CSc1ccc([O-])nc1             267
CC(=O)CC(=O)CC(=O)[CH]CO     CC(=O)CC(=O)CC(=O)[CH-]CO    273
C=CC[N]C(=O)OCC(=O)OC        C=CC[N-]C(=O)OCC(=O)OC       286
COC(=O)c1cccc2c1[N]C(Br)=C2  COC(=O)c1cccc2cc(Br)[n-]c12  297
[C]#CCOCC1CC1                [C-]#CCOCC1CC1               309
CC(=O)[CH]C(=O)CC(=O)CCO     CC(=O)[CH-]C(=O)CC(=O)CCO    311
CC(=O)CC(=O)[CH]C(=O)CCO     CC(=O)CC(=O)[CH-]C(=O)CCO    318